Calculated forces (±0.00018 hartree/bohr), one bond to hydrogen stretched or pressed. Atoms in the order of the SMILES, hydrogens last

molecule	bond	relaxed length (bohr)	length (bohr)	force on H, away from its neighbour (hartree/bohr)	energy above the relaxed shape (hartree)
N[C@@](O)(Cc1ccc(Cl)cc1)c1cccs1	C4–H20	2.065	1.900	0.0708	0.0054